## Bonds broken and formed (calculated, gas phase, 298.15 K, bond dissociation enthalpies in kcal/mol, from a machine-learned potential, ±0.5 kcal/mol)

COC(=O)CC(=O)OCCO + Cl → OCCl + COC(=O)CC(=O)OC
Broken: C-C in COC(=O)CC(=O)OCCO 90.3, Cl-H in Cl 103.0
Formed: C-Cl in OCCl 83.2, C-H in COC(=O)CC(=O)OC 99.9
ΔH = 193.3 - 183.1 = 10.2 kcal/mol